Electron affinities of radicals, calculated (gas phase, 298.15 K, ±0.5 kcal/mol)

{"radical": "O=C(O)[CH]CC(F)F", "anion": "O=C(O)[CH-]CC(F)F", "electron_affinity_kcal_per_mol": 49.8}
{"radical": "CSC1=C[N]C(SC)=N1", "anion": "CSc1c[n-]c(SC)n1", "electron_affinity_kcal_per_mol": 54.9}
{"radical": "[O]C(=O)CCC(F)F", "anion": "O=C([O-])CCC(F)F", "electron_affinity_kcal_per_mol": 87.1}